Molecules heated until they break, 1.5 ps at each temperature, computed

| SMILES | first breaks at (K) | bonds broken | pieces |
| --- | --- | --- | --- |
| FC(F)(F)C12CC(C#CC3CC(C#CC45CC(C(F)(F)F)(C4)C5)C3C#CC34CC(C(F)(F)F)(C3)C4)(C1)C2 | 2500 | 4 C–C | C18H14F6 and C10H9F3 |
| O=C(NNc1csc(NNC(=O)OCO)c1NNC(=O)OCO)OCO | 3200 | C–H, C–N, C–O and 2 N–N | C6H8N4O3S, C2H4NO3, CH3NO, CO2 and H |
| [N-]=[N+]=NC(=O)SC12C3C4C5C3C1C5(SC(=O)N=[N+]=[N-])C42 | 1800 | N=N | C10H6N4O2S2 and N2 (nitrogen) |
| BOC(=O)c1cc2ccc3c(C(=O)OB)ccc4ccc(c1C(=O)OB)c2c43 | 4000 | 2 B–H, 2 C–C and 2 C–O | C17H9BO2, 2 BHO, 2 CO and 2 H |
| Nc1ccc(NNc2ccc([SiH](N)COC#CF)cc2)cc1 | 3200 | N–N | C9H10FN2OSi and C6H7N2 |
| BOC(=O)C#C[SiH]1O[SiH2]O[SiH](NO)O1 | none up to 4000 | none | C3H8BNO6Si3 |
| Nc1cc(OONNBr)c2ccc3cccc4ccc1c2c43 | 1000 | Br–N and O–O | C16H10NO, H2N2O and Br |
| O=S(=O)(C1CC1)C1CC1 | 4000 | 2 C–C and 2 C–S | 2 C3H5 and SO2 |
| O=C(O)SB1NBN(SC(=O)O)BN1 | 4000 | C–O and C–S | CH5B3N3O2S2, CO and HO |
| [SiH3]c1ccc(C23CC(c4ccccc4)(C2)C3)s1 | 4000 | 3 C–C | C9H9 and C6H7SSi |
| PN=NC1CC12CC2N=NP | 1800 | C–C, 2 C–N and 2 N–P | C5H6, 2 H2P and 2 N2 |
| ONC1CCCC(ONNF)C1 | 2500 | F–N, 2 N–H and N–O | C6H13NO2, N2 (nitrogen) and HF (hydrogen fluoride) |
| C=COc1c(CCl)c(C(=O)NCl)c(C(=O)Nc2ccc(N=[N+]=[N-])cc2)c(ONC(=O)N[N+](=O)[O-])c1P[SiH3] | 2500 | C~C, C–N, N=N, N–O and P–Si | C17H15Cl2N3O4PSi, HN2O2, CHNO and N2 |
| O=[N+]([O-])[Si]([N+](=O)[O-])([N+](=O)[O-])[Si]([N+](=O)[O-])([N+](=O)[O-])[N+](=O)[O-] | 3200 | 3 N=O, 2 N–O and 6 N–Si | Si2N3O9 and 3 NO |
| BC[Si]1(BC#CC#N)O[SiH2]O[SiH](C(=O)NC(=O)O)O1 | 4000 | B–C, B–H, B–Si, C–C, C–N, C–O, C–Si, O–Si and Si–H | C4H7B2NO3Si3, CHNO, H2O (water) and CO (carbon monoxide) |
| COc1cc(C#CC=O)cc(Br)c1[SiH2][SiH2]N=[N+]=[N-] | 4000 | Br–C, N–Si, 2 Si–H and Si–Si | C10H7O2Si, HN3, H2Si and Br |
| CC(C)(C1CC1)C(C(C)(C)C1CC1)(C(C)(C)C1CC1)C(C)(C)C1CC1 | 1800 | 2 C–C | C19H33 and C6H11 |
| CC(C)(C)/N=N/C12CC(C#C[SiH]3O[SiH](C[N+](=O)[O-])O[SiH](C(F)(F)OO)O3)(C1)C2 | 2500 | C–Si and O–O | C13H20F2N3O6Si3 and HO |
| [SiH3]c1ccc(C2CC(c3ccc([SiH3])cc3)CC(c3ccc([SiH3])cc3)C2)cc1 | 4000 | Si–H | C24H29Si3 and H |
| C=CSNP1(NONNOC)=N[PH2]=N[PH](C23CC(F)(C2)C3)=N1 | 1800 | 2 N–O | C7H14FN5OP3S, CH3O and H2N2 |


SMILES	first breaks at (K)	bonds broken	pieces
N[SiH2]C12CC(C(=O)NN/C=C/F)(C1)C2	none up to 4000	none	C8H14FN3OSi
c1sc(C2CC2)c(C2CC2)c1C1CC1	4000	5 C–C and 2 C–H	C8H9S, C3H4 and C2H3
CC(C)(C)C#CSSPC(PSSC#CC(C)(C)C)PSSC#CC(C)(C)C	2500	C–C, C–P, P–S and S–S	C7H12P2S2, C6H9S2, C5H6S, CH3 and PHS
SC#CB1N(C#CS)B(C#CS)N(C#CS)B(C#CS)N1C#CS	none up to 4000	none	C12H6B3N3S6
CC(C)(C)C#CC1CC(NNC23CC(S)(C2)C3)CC(SSOC(F)(F)F)C1	3200	C–C and C–S	C17H27N2S and CF3OS2
CC(C)(C(=O)SSS)[SiH]1O[Si](C(C)(C)C(=O)SSS)(C(C)(C)C(=O)SSS)O[Si](C(C)(C)C(=O)SSS)(C(C)(C)C(=O)SSS)O1	2500	C–C and C–S	C19H35O7S12Si3, HS3 and CO
PC1CCCC(SSC2CCCCC2)C1	3200	C–H and C–S	C6H12PS2 and C6H11
FC(F)(C12CC(Cl)(C1)C2)C(C(F)(F)C12CC(Cl)(C1)C2)(C(F)(F)C12CC(Cl)(C1)C2)C(F)(F)C12CC(Cl)(C1)C2	2500	2 C–C	C19H18Cl3F6 and C6H6ClF2
CONC12C3C4C5C3C1(OC)C5(C13CC(NN[SiH2]C(C)(C)C)(C1)C3)C42	3200	8 C–C, 2 C–H and N–O	C18H28N3OSi, CHO and H2 (hydrogen)
O=C(NOSSC1CCCCC1)C1CC12CC2[N+](=O)[O-]	1800	C–S and N–O	C6H7N2O3, C6H11 and S2O
C[SiH2]C1CC(BOOC=O)CC(PNC#N)C1	1800	B–C and O–O	C8H16N2PSi, CHO2 and BHO
CC(C)(C)c1ccc(SSSC23CC4CC(C2)CC(SSSc2ccc(C(C)(C)C)cc2)(C4)C3)cc1	4000	2 C~C, 5 C–C, 2 C–H, C–S and 2 S–S	C9H11S2, C9H10S2, C4H8, C6H4S, CH3 and 3 other small pieces


SMILES,first breaks at (K),bonds broken,pieces
CC(C)(C)SSN[SiH]1O[SiH2]O[SiH](C(F)(F)F)O1,4000,"C–C, N–H and S–S","CH4F3NO3SSi3, C3H6S, CH3 and H"
BBC(C)(C)SSC12CC(C(=O)OB)(C1)C2,4000,"B–B, 2 B–H, 3 C–C, 2 C–H, C–S and S–S","C4H6BO2, C3H6B2S, C2H2S and 3 H"
N#CNC(=O)OPC1CC12CC2POC(=O)NC#N,4000,"2 C–C, 2 C–H, C–N, O–P and P–H","C7H8N2O2P2, CHN2, CO2 (carbon dioxide) and H"
[N-]=[N+]=NONNc1cc(NNON=[N+]=[N-])c(NNON=[N+]=[N-])c(NNON=[N+]=[N-])c1NNON=[N+]=[N-],1000,"3 N=N, N–H and 5 N–O","C6H10N10O2, 2 N3, 3 NO, 3 N2 (nitrogen) and H"